# Calculated isomers (gas phase, 298.15 K)

## C3H3F2NO3 (±0.19 kcal/mol)

isomer: enthalpy above the lowest of these (kcal/mol)
- O=[N+]([O-])[C@H]1O[C@@H]1C(F)F: 0.0
- O=[N+]([O-])[C@H]1O[C@H]1C(F)F: 1.1

## C11H21N (±0.5 kcal/mol)

- C[C@H]1CCC[C@H]2CCNC[C@@H]2C1: 0.0
- CC(C)[C@]12CCC[C@H]1CCNC2: 1.5
- CN(C)[C@H]1CC[C@H]2CCCC[C@H]21: 5.9
- CC(C)(C)[C@]12CC[C@H]1CCCN2: 16.2
- C=C[C@H](N/C=C/C(C)C)C(C)C: 27.0
- CN(C)[C@@H]1CC[C@@H](C2CC2)CC1: 27.2
- C/N=C(\CC1CCC1)C(C)(C)C: 29.2
- CN(C)/C(=C/C(C)(C)C)C1CC1: 42.9